Bond lengths and angles, computed (isolated molecules, atoms numbered as in the SMILES, hydrogens last)

**CS(=O)(=O)[C@@H]1CC[C@@H]2CCC[C@](O)(NS(=O)(=O)C3CCC3)[C@H]2C1**

bond: length (Å)
- C1-S2: 1.771
- S2=O3: 1.435
- S2=O4: 1.439
- S2-C5: 1.795
- C5-C6: 1.531
- C6-C7: 1.524
- C7-C8: 1.526
- C8-C9: 1.523
- C9-C10: 1.522
- C10-C11: 1.523
- C11-C12: 1.528
- C12-O13: 1.400
- C12-N14: 1.492
- N14-S15: 1.635
- S15=O16: 1.438
- S15=O17: 1.429
- S15-C18: 1.764
- C18-C19: 1.541
- C19-C20: 1.547
- C20-C21: 1.547
- C12-C22: 1.531
- C22-C23: 1.530
- C23-C5: 1.528
- C22-C8: 1.532
- C21-C18: 1.541

angle: value (degrees)
- C1-S2-O3: 107.4
- C1-S2-O4: 107.3
- C1-S2-C5: 103.6
- O3-S2-O4: 119.4
- O3-S2-C5: 107.7
- O4-S2-C5: 110.3
- S2-C5-C6: 110.5
- S2-C5-C23: 113.0
- C6-C5-C23: 112.2
- C5-C6-C7: 112.7
- C6-C7-C8: 111.9
- C7-C8-C9: 111.4
- C7-C8-C22: 109.3
- C9-C8-C22: 111.4

**CC(=O)C/C(O)=N\O**

bond: length (Å)
- C1-C2: 1.503
- C2=O3: 1.208
- C2-C4: 1.528
- C4-C5: 1.487
- C5-O6: 1.351
- C5=N7: 1.275
- N7-O8: 1.411

angle: value (degrees)
- C1-C2-O3: 122.9
- C1-C2-C4: 117.1
- O3-C2-C4: 119.9
- C2-C4-C5: 113.7
- C4-C5-O6: 113.9
- C4-C5-N7: 128.4
- O6-C5-N7: 117.7
- C5-N7-O8: 111.1

**N[C@@]1(Cl)c2coc(/C=N\c3nc(S)no3)c2C[C@@H]1[C@@H](O)CO**

bond: length (Å)
- N1-C2: 1.404
- C2-Cl3: 1.892
- C2-C4: 1.493
- C4:C5: 1.358
- C5:O6: 1.351
- O6:C7: 1.380
- C7-C8: 1.442
- C8=N9: 1.281
- N9-C10: 1.371
- C10:N11: 1.301
- N11:C12: 1.371
- C12-S13: 1.743
- C12:N14: 1.305
- N14:O15: 1.415
- C7:C16: 1.369
- C16-C17: 1.493
- C17-C18: 1.547
- C18-C19: 1.528
- C19-O20: 1.427
- C19-C21: 1.513
- C21-O22: 1.420
- C18-C2: 1.549
- C16:C4: 1.414
- O15:C10: 1.337

angle: value (degrees)
- N1-C2-Cl3: 112.6
- N1-C2-C4: 115.5
- N1-C2-C18: 113.0
- Cl3-C2-C4: 104.2
- Cl3-C2-C18: 108.1
- C4-C2-C18: 102.4
- C2-C4-C5: 141.4
- C2-C4-C16: 111.3
- C5-C4-C16: 107.4
- C4-C5-O6: 109.5
- C5-O6-C7: 108.0
- O6-C7-C8: 112.9
- O6-C7-C16: 108.5
- C8-C7-C16: 138.6

**C[C@@H](CF)CBr**

bond: length (Å)
- C1-C2: 1.522
- C2-C3: 1.512
- C3-F4: 1.389
- C2-C5: 1.518
- C5-Br6: 1.953

angle: value (degrees)
- C1-C2-C3: 110.0
- C1-C2-C5: 113.3
- C3-C2-C5: 111.9
- C2-C3-F4: 110.0
- C2-C5-Br6: 113.0

**C=CN1CC[C@@H](C(=O)OC)C1**

bond: length (Å)
- C1=C2: 1.342
- C2-N3: 1.374
- N3-C4: 1.457
- C4-C5: 1.537
- C5-C6: 1.528
- C6-C7: 1.514
- C7=O8: 1.204
- C7-O9: 1.343
- O9-C10: 1.432
- C6-C11: 1.526
- C11-N3: 1.451

angle: value (degrees)
- C1-C2-N3: 126.2
- C2-N3-C4: 120.3
- C2-N3-C11: 120.3
- C4-N3-C11: 110.5
- N3-C4-C5: 104.4
- C4-C5-C6: 104.3
- C5-C6-C7: 111.0
- C5-C6-C11: 102.0
- C7-C6-C11: 110.7
- C6-C7-O8: 125.6
- C6-C7-O9: 111.1
- O8-C7-O9: 123.3
- C7-O9-C10: 114.4
- C6-C11-N3: 101.4

**COC(=O)[C@@H]1C[C@@H](S(N)(=O)=O)S[C@H]1C(=O)Oc1cnnnc1S**

bond: length (Å)
- C1-O2: 1.435
- O2-C3: 1.336
- C3=O4: 1.205
- C3-C5: 1.510
- C5-C6: 1.533
- C6-C7: 1.523
- C7-S8: 1.796
- S8-N9: 1.634
- S8=O10: 1.427
- S8=O11: 1.429
- C7-S12: 1.803
- S12-C13: 1.833
- C13-C14: 1.507
- C14=O15: 1.194
- C14-O16: 1.375
- O16-C17: 1.377
- C17:C18: 1.371
- C18:N19: 1.339
- N19:N20: 1.316
- N20:N21: 1.322
- N21:C22: 1.337
- C22-S23: 1.749
- C13-C5: 1.527
- C22:C17: 1.387

angle: value (degrees)
- C1-O2-C3: 114.7
- O2-C3-O4: 124.1
- O2-C3-C5: 110.7
- O4-C3-C5: 125.2
- C3-C5-C6: 112.8
- C3-C5-C13: 111.0
- C6-C5-C13: 109.1
- C5-C6-C7: 107.8
- C6-C7-S8: 115.0
- C6-C7-S12: 106.9
- S8-C7-S12: 111.6
- C7-S8-N9: 103.5
- C7-S8-O10: 106.1
- C7-S8-O11: 107.4